**Conformers (calculated, gas phase, atoms numbered as in the SMILES, hydrogens last, machine-learned potential, ±0.004 eV)**

O=[N+]([O-])/C=C/C=C/C=C\S:

conformer	shape	relative energy (eV)
1	O1-N2-C4-C5 180°; C4-C5-C6-C7 -180°; C6-C7-C8-C9 180°; C8-C9-S10-H17 179°	0.000
2	O1-N2-C4-C5 1°; C4-C5-C6-C7 -179°; C6-C7-C8-C9 -178°; C8-C9-S10-H17 1°	0.029
3	O1-N2-C4-C5 -179°; C4-C5-C6-C7 -25°; C6-C7-C8-C9 179°; C8-C9-S10-H17 176°	0.140
4	O1-N2-C4-C5 180°; C4-C5-C6-C7 178°; C6-C7-C8-C9 -37°; C8-C9-S10-H17 -10°	0.158
5	O1-N2-C4-C5 -179°; C4-C5-C6-C7 26°; C6-C7-C8-C9 -177°; C8-C9-S10-H17 3°	0.173

O=[N+]([O-])/C=C/C=C\C=C\S:

conformer	shape	relative energy (eV)
1	O1-N2-C4-C5 180°; C4-C5-C6-C7 180°; C6-C7-C8-C9 -180°; C8-C9-S10-H17 0°	0.000
2	O1-N2-C4-C5 -180°; C4-C5-C6-C7 -180°; C6-C7-C8-C9 -180°; C8-C9-S10-H17 180°	0.017
3	O1-N2-C4-C5 1°; C4-C5-C6-C7 36°; C6-C7-C8-C9 -176°; C8-C9-S10-H17 0°	0.148
4	O1-N2-C4-C5 2°; C4-C5-C6-C7 172°; C6-C7-C8-C9 -39°; C8-C9-S10-H17 -4°	0.149
5	O1-N2-C4-C5 178°; C4-C5-C6-C7 -36°; C6-C7-C8-C9 176°; C8-C9-S10-H17 -180°	0.165

COc1cccc2c1c(O)c(B(O)OC(C)(C)C)c1cccnc12:

conformer	shape	relative energy (eV)
1	C1-O2-C3-C4 1°; C8-C9-O10-H31 -1°; C9-C11-B12-O13 10°; C11-B12-O13-H32 -4°; C11-B12-O14-C15 178°	0.000
2	C1-O2-C3-C4 3°; C8-C9-O10-H31 1°; C9-C11-B12-O13 92°; C11-B12-O13-H32 -180°; C11-B12-O14-C15 2°	0.188
3	C1-O2-C3-C4 0°; C8-C9-O10-H31 0°; C9-C11-B12-O13 -89°; C11-B12-O13-H32 5°; C11-B12-O14-C15 -7°	0.227
4	C1-O2-C3-C4 1°; C8-C9-O10-H31 2°; C9-C11-B12-O13 -120°; C11-B12-O13-H32 -178°; C11-B12-O14-C15 -173°	0.346

NC[C@@H]1CC[C@H](CCl)CC1:

conformer	shape	relative energy (eV)
1	H11-N1-C2-C3 -66°; N1-C2-C3-C4 -59°; C5-C6-C7-Cl8 174°; C2 on C3 axial; C7 on C6 equatorial	0.000
2	H11-N1-C2-C3 -66°; N1-C2-C3-C4 -60°; C5-C6-C7-Cl8 64°; C2 on C3 axial; C7 on C6 equatorial	0.008
3	H11-N1-C2-C3 64°; N1-C2-C3-C4 -62°; C5-C6-C7-Cl8 173°; C2 on C3 axial; C7 on C6 equatorial	0.019
4	H11-N1-C2-C3 65°; N1-C2-C3-C4 -62°; C5-C6-C7-Cl8 -63°; C2 on C3 axial; C7 on C6 equatorial	0.026
5	H11-N1-C2-C3 -76°; N1-C2-C3-C4 65°; C5-C6-C7-Cl8 64°; C2 on C3 axial; C7 on C6 equatorial	0.114

COCCCCCC(F)(F)F:

conformer	shape	relative energy (eV)
1	C1-O2-C3-C4 -180°; O2-C3-C4-C5 63°; C3-C4-C5-C6 179°; C4-C5-C6-C7 180°; C5-C6-C7-C8 179°	0.000
2	C1-O2-C3-C4 -180°; O2-C3-C4-C5 -56°; C3-C4-C5-C6 -61°; C4-C5-C6-C7 -176°; C5-C6-C7-C8 180°	0.009
3	C1-O2-C3-C4 -178°; O2-C3-C4-C5 77°; C3-C4-C5-C6 -58°; C4-C5-C6-C7 -59°; C5-C6-C7-C8 -176°	0.023
4	C1-O2-C3-C4 178°; O2-C3-C4-C5 -63°; C3-C4-C5-C6 -180°; C4-C5-C6-C7 -173°; C5-C6-C7-C8 -69°	0.043
5	C1-O2-C3-C4 -180°; O2-C3-C4-C5 -176°; C3-C4-C5-C6 -66°; C4-C5-C6-C7 -175°; C5-C6-C7-C8 -180°	0.049

FC/C(=C/c1cccs1)C1CC1:

conformer	shape	relative energy (eV)
1	F1-C2-C3-C4 -118°; C3-C4-C5-C6 -27°; C2-C3-C10-C11 0°	0.000
2	F1-C2-C3-C4 116°; C3-C4-C5-C6 174°; C2-C3-C10-C11 -3°	0.005
3	F1-C2-C3-C4 -4°; C3-C4-C5-C6 -31°; C2-C3-C10-C11 62°	0.047
4	F1-C2-C3-C4 -5°; C3-C4-C5-C6 -27°; C2-C3-C10-C11 -70°	0.048